Enthalpies of homolysis, computed (gas phase, 298.15 K, from a machine-learned potential, ±0.4 kcal/mol)

**O=C(O)CC=CCS**

| bond | radicals formed | enthalpy of homolysis (kcal/mol) |
| --- | --- | --- |
| C-S | [CH2]C=CCC(=O)O + sulfanyl radical, [SH] | 60.8 |
| C-C | O=[C]O + [CH2]C=CCS | 77.5 |
| C-H | O=C(O)[CH]C=CCS + hydrogen atom, [H] | 82.0 |
| C-H | O=C(O)CC=C[CH]S + hydrogen atom, [H] | 82.6 |
| S-H | O=C(O)CC=CC[S] + hydrogen atom, [H] | 87.7 |
| C-C | [CH]=CCC(=O)O + [CH2]S | 95.6 |
| C-C | [CH2]C(=O)O + [CH]=CCS | 97.4 |
| C-H | O=C(O)CC=[C]CS + hydrogen atom, [H] | 108.4 |
| C-O | O=[C]CC=CCS + hydroxyl radical, [OH] | 109.2 |
| O-H | [O]C(=O)CC=CCS + hydrogen atom, [H] | 109.7 |
| C-H | O=C(O)C[C]=CCS + hydrogen atom, [H] | 110.1 |

**O=CC=CCS**

| bond | radicals formed | enthalpy of homolysis (kcal/mol) |
| --- | --- | --- |
| C-S | [CH2]C=CC=O + sulfanyl radical, [SH] | 57.7 |
| C-H | O=CC=C[CH]S + hydrogen atom, [H] | 79.3 |
| S-H | O=CC=CC[S] + hydrogen atom, [H] | 87.9 |
| C-H | O=[C]C=CCS + hydrogen atom, [H] | 90.5 |
| C-C | [CH]=CC=O + [CH2]S | 96.4 |
| C-C | formyl radical, [CH]=O + [CH]=CCS | 97.8 |
| C-H | O=CC=[C]CS + hydrogen atom, [H] | 108.6 |
| C-H | O=C[C]=CCS + hydrogen atom, [H] | 110.6 |

**OC=CCS**

| bond | radicals formed | enthalpy of homolysis (kcal/mol) |
| --- | --- | --- |
| C-S | [CH2]C=CO + sulfanyl radical, [SH] | 59.8 |
| C-H | OC=C[CH]S + hydrogen atom, [H] | 82.0 |
| O-H | [O]C=CCS + hydrogen atom, [H] | 82.6 |
| S-H | OC=CC[S] + hydrogen atom, [H] | 87.4 |
| C-C | [CH]=CO + [CH2]S | 97.0 |
| C-H | O[C]=CCS + hydrogen atom, [H] | 110.3 |
| C-O | hydroxyl radical, [OH] + [CH]=CCS | 110.4 |
| C-H | OC=[C]CS + hydrogen atom, [H] | 110.6 |